**Vibrations of O=C(C/C(=C/c1c[nH]cn1)c1ncco1)[C@H]1CC[C@@H]2CC[C@H]2NC1, C18H22N4O2 (computed, isolated molecules, harmonic)**

Vibrational wavenumbers, cm⁻¹: 12, 27, 47, 47, 54, 65, 79, 119, 136, 145, 166, 196, 210, 233, 238, 256, 293, 318, 320, 328, 351, 393, 406, 473, 493, 506, 526, 547, 553, 617, 620, 622, 641, 659, 678, 710, 760, 766, 776, 799, 806, 810, 812, 842, 851, 873, 874, 896, 917, 933, 934, 939, 941, 947, 954, 968, 988, 1004, 1014, 1052, 1064, 1090, 1100, 1103, 1110, 1122, 1123, 1132, 1137, 1145, 1165, 1171, 1189, 1216, 1220, 1225, 1235, 1239, 1252, 1256, 1263, 1265, 1282, 1298, 1301, 1313, 1321, 1345, 1353, 1356, 1371, 1375, 1399, 1406, 1420, 1425, 1458, 1463, 1487, 1489, 1496, 1500, 1508, 1513, 1532, 1553, 1569, 1601, 1681, 1759, 2956, 3010, 3033, 3037, 3043, 3048, 3055, 3058, 3061, 3067, 3085, 3097, 3118, 3120, 3132, 3157, 3263, 3274, 3307, 3312, 3510, 3674
Zero-point energy: 10.499 eV
Entropy at 298.15 K (vibrations below 60 cm^-1 counted as 60): 624.8 J/(mol K)
Rotational constants (GHz): 0.278, 0.194, 0.158